Calculated positions (Å), relaxed molecules. Atoms in the order of the SMILES, hydrogens last

C/C(=C/c1ccccc1)c1ccccc1

Double bond: C2=C3
Aromatic bonds: C4:C5, C4:C9, C5:C6, C6:C7, C7:C8, C8:C9, C10:C11, C10:C15, C11:C12, C12:C13, C13:C14, C14:C15

Angles: C1–C2–C3 121°, C1–C2–C10 116°, C3–C2–C10 124°, C2–C3–C4 128°, C3–C4–C5 123°, C3–C4–C9 119°, C5–C4–C9 118°, C4–C5–C6 121°, C5–C6–C7 120°, C6–C7–C8 119°, C7–C8–C9 120°, C4–C9–C8 121°, C2–C10–C11 120°, C2–C10–C15 121°, C11–C10–C15 119°, C10–C11–C12 121°, C11–C12–C13 120°, C12–C13–C14 120°, C13–C14–C15 120°, C10–C15–C14 121°

C2=C3 Z: C10 and C4 on the same side

Positions:
C1 -0.453 3.147 -0.562
C2 -0.325 1.656 -0.427
C3 -0.910 0.834 -1.317
C4 -0.849 -0.634 -1.383
C5 0.294 -1.366 -1.039
C6 0.305 -2.750 -1.138
C7 -0.822 -3.434 -1.584
C8 -1.958 -2.719 -1.946
C9 -1.965 -1.333 -1.854
C10 0.431 1.179 0.757
C11 -0.163 0.307 1.672
C12 0.535 -0.129 2.791
C13 1.841 0.299 3.012
C14 2.438 1.175 2.113
C15 1.734 1.619 0.999
H16 -0.893 3.576 0.339
H17 -1.070 3.413 -1.419
H18 0.527 3.610 -0.688
H19 -1.516 1.298 -2.089
H20 1.180 -0.846 -0.702
H21 1.199 -3.297 -0.871
H22 -0.811 -4.513 -1.659
H23 -2.835 -3.239 -2.304
H24 -2.848 -0.779 -2.144
H25 -1.174 -0.033 1.495
H26 0.061 -0.805 3.488
H27 2.385 -0.044 3.880
H28 3.451 1.513 2.278
H29 2.208 2.296 0.301

O=CC[C@@H](S)C(=O)O

Double bonds: O1=C2, C6=O7

Angles: O1–C2–C3 123°, C2–C3–C4 112°, C3–C4–S5 112°, C3–C4–C6 111°, S5–C4–C6 108°, C4–C6–O7 124°, C4–C6–O8 112°, O7–C6–O8 124°

C4 [C@@H]: H12, S5, C6 clockwise seen from C3

Positions:
O1 -0.888 0.095 2.116
C2 -1.592 -0.156 1.168
C3 -1.057 -0.540 -0.184
C4 0.457 -0.549 -0.218
S5 1.112 -1.171 -1.796
C6 1.009 0.837 0.016
O7 0.470 1.847 -0.356
O8 2.188 0.813 0.650
H9 -2.691 -0.118 1.257
H10 -1.453 -1.522 -0.451
H11 -1.451 0.168 -0.917
H12 0.863 -1.217 0.538
H13 0.553 -0.216 -2.551
H14 2.480 1.730 0.726

NCN(C=O)Cc1ccc(F)cc1

Double bond: C4=O5
Aromatic bonds: C7:C8, C7:C13, C8:C9, C9:C10, C10:C12, C12:C13

Angles: N1–C2–N3 116°, C2–N3–C4 121°, C2–N3–C6 119°, C4–N3–C6 119°, N3–C4–O5 125°, N3–C6–C7 112°, C6–C7–C8 121°, C6–C7–C13 120°, C8–C7–C13 119°, C7–C8–C9 121°, C8–C9–C10 118°, C9–C10–F11 119°, C9–C10–C12 122°, F11–C10–C12 119°, C10–C12–C13 119°, C7–C13–C12 121°

Positions:
N1 -2.272 1.683 1.682
C2 -1.282 0.635 1.739
N3 0.071 1.007 1.360
C4 1.084 0.996 2.261
O5 2.256 1.200 2.005
C6 0.364 1.253 -0.043
C7 0.423 -0.022 -0.845
C8 -0.578 -0.350 -1.753
C9 -0.533 -1.543 -2.471
C10 0.533 -2.393 -2.258
F11 0.590 -3.546 -2.944
C12 1.549 -2.100 -1.362
C13 1.487 -0.908 -0.656
H14 -1.984 2.486 2.224
H15 -2.439 1.992 0.735
H16 -1.234 0.252 2.757
H17 -1.614 -0.179 1.093
H18 0.733 0.779 3.281
H19 -0.399 1.917 -0.451
H20 1.321 1.771 -0.076
H21 -1.404 0.332 -1.910
H22 -1.302 -1.810 -3.180
H23 2.365 -2.796 -1.234
H24 2.267 -0.655 0.050